Isomers, calculated (isolated molecules, 298.15 K)

C12H22BrNOS (±0.3 kcal/mol):

isomer: relative enthalpy (kcal/mol)
- CCO[C@@H]1CS[C@@]2(C(C)C)CNC[C@H](Br)[C@H]12: 10.9
- CCO[C@@H]1CS[C@@]2(C(C)C)CNC[C@@H](Br)[C@H]12: 5.7
- CCO[C@@H]1CS[C@@]2(C(C)C)CNC[C@@H](Br)[C@@H]12: 4.4
- CCO[C@@H]1CS[C@@]2(C(C)C)CNC[C@H](Br)[C@@H]12: 0.0

C11H9F3N4O3 (±0.9 kcal/mol):

- C[C@@](c1ccc(O)c(/C=N/O)c1)(c1nnno1)C(F)(F)F: 73.2
- O/N=C/c1nnc2ccc(C[C@@H](O)OC(F)(F)F)cc2n1: 53.7
- CCOc1cc(C(=O)Nc2coc(C(F)(F)F)n2)ncn1: 0.0

C8H11NO2 (±0.2 kcal/mol):

- C=C[C@@H](CC#N)O/C=C/CO: 0.3
- C=C[C@@H](CC#N)O/C=C\CO: 0.0

C7H15FO3 (±0.5 kcal/mol):

- COCC(CCF)(OC)OC: 9.6
- COC(CF)(CCCO)OC: 0.0

C10H14FNO (±0.2 kcal/mol):

- C[C@@H]1C[C@@H](CO)Cc2[nH]cc(F)c21: 0.3
- C[C@@H]1C[C@H](CO)Cc2[nH]cc(F)c21: 0.0

C8H9NO5S (±0.2 kcal/mol):

- CS(=O)(=O)CC(=O)O/N=C/c1ccco1: 1.4
- CS(=O)(=O)CC(=O)O/N=C\c1ccco1: 0.0